Bonds broken and formed, computed (gas phase, 298.15 K, bond dissociation enthalpies in kcal/mol, from a machine-learned potential, ±0.5 kcal/mol)

Sc1nccc(C2CC2)n1 + Cl (hydrogen chloride) -> Clc1nccc(C2CC2)n1 + S (hydrogen sulfide)
Broken: C-S in Sc1nccc(C2CC2)n1 87.0, Cl-H in Cl (hydrogen chloride) 103.0
Formed: C-Cl in Clc1nccc(C2CC2)n1 93.5, S-H in S (hydrogen sulfide) 90.9
ΔH = 190.0 - 184.4 = 5.6 kcal/mol